A distorted molecule, computed positions (Å) and forces (kcal/mol/Å, ±0.2). Atoms in the order of the SMILES, hydrogens last

# CS(=O)(=O)[C@H]1N[C@H]1CF

Energy above the relaxed shape: 5.7 kcal/mol

{"atoms": ["C", "S", "O", "O", "C", "N", "C", "C", "F", "H", "H", "H", "H", "H", "H", "H", "H"],
 "positions": [[-0.843, 1.885, 0.255], [-0.388, 0.943, -1.153], [1.027, 0.997, -1.308], [-1.251, 1.21, -2.219], [-0.702, -0.764, -0.615], [0.259, -1.835, -1.048], [0.12, -1.492, 0.366], [1.22, -0.861, 1.121], [0.773, -0.186, 2.24], [-0.67, 2.94, -0.078], [-0.212, 1.643, 1.129], [-1.885, 1.767, 0.47], [-1.762, -1.007, -0.749], [1.078, -1.325, -1.417], [-0.403, -2.271, 0.997], [1.783, -0.15, 0.52], [1.935, -1.619, 1.519]],
 "forces": [[20.9, 30.9, -0.6], [20.3, -55.2, 53.4], [19.3, 12.7, -7.0], [-31.0, 15.8, -36.3], [-13.1, 1.3, -17.6], [-0.8, 23.6, 0.1], [-24.5, -24.8, 29.4], [45.5, -5.7, 7.1], [-13.8, 4.7, 5.4], [-2.4, -17.6, 9.4], [-7.3, 1.0, -14.4], [-12.7, -4.8, 1.2], [10.3, -0.9, 2.7], [-7.0, -6.9, 3.4], [10.4, 20.2, -22.9], [-1.6, -1.0, -1.8], [-12.5, 7.0, -11.5]]}